Electron affinities of radicals, computed (isolated molecules, 298.15 K, ±0.02 eV)

radical: anion; electron affinity (eV)
C1CCC2NC2[N]C1: C1CCC2NC2[N-]C1; 0.976
C1CCC2[N]C2NC1: C1CCC2[N-]C2NC1; 1.163
CC(=O)NCN(C)C(=O)[CH]N(C)C: CC(=O)NCN(C)C(=O)[CH-]N(C)C; 1.394
[CH2]C(=O)NCN(C)C(=O)CN(C)C: [CH2-]C(=O)NCN(C)C(=O)CN(C)C; 1.845
C=CCCC(=N)[O]: C=CCCC(=N)[O-]; 2.917
CC(=O)[N]CN(C)C(=O)CN(C)C: CC(=O)[N-]CN(C)C(=O)CN(C)C; 3.120